# Proton affinities (calculated, gas phase, 298.15 K, from a machine-learned potential, ±0.5 kcal/mol)

## CC(=O)c1cnc(S)cn1

ion formed	atom	proton affinity (kcal/mol)
CC(=O)c1cnc(S)c[nH+]1	N	212.2
CC(=O)c1c[nH+]c(S)cn1	N	207.4
CC(=[OH+])c1cnc(S)cn1	O	206.4
CC(=O)c1cnc([SH2+])cn1	S	177.1

## CC(=O)c1cnccn1

ion formed	atom	proton affinity (kcal/mol)
CC(=O)c1cncc[nH+]1	N	210.8
CC(=O)c1c[nH+]ccn1	N	208.4
CC(=[OH+])c1cnccn1	O	201.8

## CC(C)(C)c1cnc(C#N)cn1

ion formed	atom	proton affinity (kcal/mol)
CC(C)(C)c1cnc(C#N)c[nH+]1	N	206.9
CC(C)(C)c1c[nH+]c(C#N)cn1	N	203.5
CC(C)(C)c1cnc(C#[NH+])cn1	N	190.1